## Conformers, calculated (isolated molecules, atoms numbered as in the SMILES, hydrogens last, ±0.1 kcal/mol)

### CS(=O)(=O)[C@@H]1CC[C@H](C2CC2)CC1

| conformer | shape | ΔE (kcal/mol) |
| --- | --- | --- |
| 1 | C1-S2-C5-C6 -61°; C7-C8-C9-C10 152°; S2 on C5 equatorial; C9 on C8 axial | 0.00 |
| 2 | C1-S2-C5-C6 65°; C7-C8-C9-C10 153°; S2 on C5 equatorial; C9 on C8 axial | 0.32 |
| 3 | C1-S2-C5-C6 -63°; C7-C8-C9-C10 -148°; S2 on C5 axial; C9 on C8 equatorial | 2.11 |
| 4 | C1-S2-C5-C6 55°; C7-C8-C9-C10 83°; S2 on C5 axial; C9 on C8 equatorial | 2.76 |

### CS(=O)(=O)[C@@H]1CC[C@H](C2CCC2)CC1

| conformer | shape | ΔE (kcal/mol) |
| --- | --- | --- |
| 1 | C1-S2-C5-C6 -176°; C7-C8-C9-C10 171°; S2 on C5 equatorial; C9 on C8 axial | 0.00 |
| 2 | C1-S2-C5-C6 -174°; C7-C8-C9-C10 -100°; S2 on C5 equatorial; C9 on C8 axial | 3.44 |
| 3 | C1-S2-C5-C6 66°; C7-C8-C9-C10 67°; S2 on C5 equatorial; C9 on C8 axial | 3.76 |
| 4 | C1-S2-C5-C6 -58°; C7-C8-C9-C10 173° | 4.23 |
| 5 | C1-S2-C5-C6 -168°; C7-C8-C9-C10 173° | 4.48 |

### CS(=O)(=O)[C@@H]1CC[C@@H](C2CCC2)CC1

| conformer | shape | ΔE (kcal/mol) |
| --- | --- | --- |
| 1 | C1-S2-C5-C6 -175°; C7-C8-C9-C10 -66°; S2 on C5 equatorial; C9 on C8 equatorial | 0.00 |
| 2 | C1-S2-C5-C6 64°; C7-C8-C9-C10 -65°; S2 on C5 equatorial; C9 on C8 equatorial | 0.20 |
| 3 | C1-S2-C5-C6 -62°; C7-C8-C9-C10 176°; S2 on C5 equatorial; C9 on C8 equatorial | 1.61 |
| 4 | C1-S2-C5-C6 -62°; C7-C8-C9-C10 57°; S2 on C5 equatorial; C9 on C8 equatorial | 1.62 |
| 5 | C1-S2-C5-C6 -178°; C7-C8-C9-C10 -68° | 5.46 |

### CS(=O)(=O)[C@@H]1CC[C@@H]([C@H]2CO2)CC1

| conformer | shape | ΔE (kcal/mol) |
| --- | --- | --- |
| 1 | C1-S2-C5-C6 -63°; C7-C8-C9-C10 -142°; S2 on C5 equatorial; C9 on C8 equatorial | 0.00 |
| 2 | C1-S2-C5-C6 -176°; C7-C8-C9-C10 97°; S2 on C5 equatorial; C9 on C8 equatorial | 0.94 |
| 3 | C1-S2-C5-C6 64°; C7-C8-C9-C10 100°; S2 on C5 equatorial; C9 on C8 equatorial | 1.18 |
| 4 | C1-S2-C5-C6 -169°; C7-C8-C9-C10 -23° | 5.05 |
| 5 | C1-S2-C5-C6 -58°; C7-C8-C9-C10 -140° | 5.37 |

### CS(=O)(=O)[C@@H]1CC[C@H](CF)CC1

| conformer | shape | ΔE (kcal/mol) |
| --- | --- | --- |
| 1 | C1-S2-C5-C6 -170°; C7-C8-C9-F10 177°; S2 on C5 axial; C9 on C8 equatorial | 0.00 |
| 2 | C1-S2-C5-C6 67°; C7-C8-C9-F10 177°; S2 on C5 equatorial; C9 on C8 axial | 0.65 |
| 3 | C1-S2-C5-C6 -168°; C7-C8-C9-F10 -62°; S2 on C5 axial; C9 on C8 equatorial | 1.28 |
| 4 | C1-S2-C5-C6 58°; C7-C8-C9-F10 178°; S2 on C5 axial; C9 on C8 equatorial | 2.79 |
| 5 | C1-S2-C5-C6 -58°; C7-C8-C9-F10 63° | 3.26 |

### CS(=O)(=O)[C@@H]1CC[C@@H](CF)CC1

| conformer | shape | ΔE (kcal/mol) |
| --- | --- | --- |
| 1 | C1-S2-C5-C6 -174°; C7-C8-C9-F10 63°; S2 on C5 equatorial; C9 on C8 equatorial | 0.00 |
| 2 | C1-S2-C5-C6 64°; C7-C8-C9-F10 62°; S2 on C5 equatorial; C9 on C8 equatorial | 0.50 |
| 3 | C1-S2-C5-C6 -68°; C7-C8-C9-F10 59° | 4.95 |
| 4 | C1-S2-C5-C6 71°; C7-C8-C9-F10 -172° | 5.94 |
| 5 | C1-S2-C5-C6 -176°; C7-C8-C9-F10 60° | 6.06 |